Bond dissociation enthalpies, computed (gas phase, 298.15 K, ±2 kJ/mol):

CC(CF)N[N+](=O)[O-]

bond: radicals formed | bond dissociation enthalpy (kJ/mol)
C-C: [CH3] + O=[N+]([O-])N[CH]CF | 358
C-C: C[CH]N[N+](=O)[O-] + [CH2]F | 360
C-F: [CH2]C(C)N[N+](=O)[O-] + [F] | 473
C-N: C[CH]CF + [NH][N+](=O)[O-] | 382
C-H: [CH2]C(CF)N[N+](=O)[O-] + [H] | 431
C-H: C[C](CF)N[N+](=O)[O-] + [H] | 403
C-H: CC([CH]F)N[N+](=O)[O-] + [H] | 422
N-H: CC(CF)[N][N+](=O)[O-] + [H] | 426
N-N: CC([NH])CF + O=[N+][O-] | 212

CC(CF)S(C)(=O)=O

C-C: [CH3] + CS(=O)(=O)[CH]CF | 390
C-C: C[CH]S(C)(=O)=O + [CH2]F | 383
C-F: [CH2]C(C)S(C)(=O)=O + [F] | 466
C-S: C[CH]CF + C[S](=O)=O | 297
C-S: CC(CF)[S](=O)=O + [CH3] | 302
C-H: [CH2]C(CF)S(C)(=O)=O + [H] | 423
C-H: C[C](CF)S(C)(=O)=O + [H] | 414
C-H: CC([CH]F)S(C)(=O)=O + [H] | 414
C-H: [CH2]S(=O)(=O)C(C)CF + [H] | 437

CC(CF)[N+](=O)[O-]

C-C: [CH3] + O=[N+]([O-])[CH]CF | 384
C-C: C[CH][N+](=O)[O-] + [CH2]F | 363
C-F: [CH2]C(C)[N+](=O)[O-] + [F] | 469
C-H: [CH2]C(CF)[N+](=O)[O-] + [H] | 432
C-H: C[C](CF)[N+](=O)[O-] + [H] | 396
C-H: CC([CH]F)[N+](=O)[O-] + [H] | 418
C-N: C[CH]CF + O=[N+][O-] | 254

CC(CN(C)C)C(=O)O

C-C: [CH3] + CN(C)C[CH]C(=O)O | 355
C-C: C[CH]C(=O)O + [CH2]N(C)C | 317
C-N: [CH2]C(C)C(=O)O + C[N]C | 344
C-N: C[N]CC(C)C(=O)O + [CH3] | 333
C-C: C[CH]CN(C)C + O=[C]O | 390
C-O: CC([C]=O)CN(C)C + [OH] | 467
C-H: [CH2]C(CN(C)C)C(=O)O + [H] | 427
C-H: C[C](CN(C)C)C(=O)O + [H] | 382
C-H: CC([CH]N(C)C)C(=O)O + [H] | 393
C-H: [CH2]N(C)CC(C)C(=O)O + [H] | 397
O-H: CC(CN(C)C)C([O])=O + [H] | 443

CC(CN(C)C)[N+](=O)[O-]

C-C: [CH3] + CN(C)C[CH][N+](=O)[O-] | 379
C-C: C[CH][N+](=O)[O-] + [CH2]N(C)C | 328
C-N: [CH2]C(C)[N+](=O)[O-] + C[N]C | 338
C-N: C[N]CC(C)[N+](=O)[O-] + [CH3] | 328
C-H: [CH2]C(CN(C)C)[N+](=O)[O-] + [H] | 431
C-H: C[C](CN(C)C)[N+](=O)[O-] + [H] | 393
C-H: CC([CH]N(C)C)[N+](=O)[O-] + [H] | 376
C-H: [CH2]N(C)CC(C)[N+](=O)[O-] + [H] | 392
C-N: C[CH]CN(C)C + O=[N+][O-] | 261

CC(CN)CC(C)(C)C

C-C: [CH3] + CC(C)(C)C[CH]CN | 361
C-C: C[CH]CC(C)(C)C + [CH2]N | 328
C-N: [CH2]C(C)CC(C)(C)C + [NH2] | 357
C-C: C[CH]CN + [CH2]C(C)(C)C | 360
C-C: [CH2]C(C)CN + C[C](C)C | 351
C-C: C[C](C)CC(C)CN + [CH3] | 356
C-H: [CH2]C(CN)CC(C)(C)C + [H] | 422
C-H: C[C](CN)CC(C)(C)C + [H] | 399
C-H: CC([CH]N)CC(C)(C)C + [H] | 385
N-H: CC(C[NH])CC(C)(C)C + [H] | 417
C-H: CC([CH]C(C)(C)C)CN + [H] | 406
C-H: [CH2]C(C)(C)CC(C)CN + [H] | 426

CC(CO)CBr

C-C: [CH3] + OC[CH]CBr | 361
C-C: C[CH]CBr + [CH2]O | 346
C-O: [CH2]C(C)CBr + [OH] | 398
C-C: C[CH]CO + [CH2]Br | 376
C-Br: [CH2]C(C)CO + [Br] | 302
C-H: [CH2]C(CO)CBr + [H] | 427
C-H: C[C](CO)CBr + [H] | 392
C-H: CC([CH]O)CBr + [H] | 400
O-H: CC(C[O])CBr + [H] | 440
C-H: CC([CH]Br)CO + [H] | 415

CC(CO)CC(C)(C)C

C-C: [CH3] + CC(C)(C)C[CH]CO | 361
C-C: C[CH]CC(C)(C)C + [CH2]O | 347
C-O: [CH2]C(C)CC(C)(C)C + [OH] | 394
C-C: C[CH]CO + [CH2]C(C)(C)C | 360
C-C: [CH2]C(C)CO + C[C](C)C | 351
C-C: C[C](C)CC(C)CO + [CH3] | 357
C-H: [CH2]C(CO)CC(C)(C)C + [H] | 421
C-H: C[C](CO)CC(C)(C)C + [H] | 398
C-H: CC([CH]O)CC(C)(C)C + [H] | 398
O-H: CC(C[O])CC(C)(C)C + [H] | 437
C-H: CC([CH]C(C)(C)C)CO + [H] | 409
C-H: [CH2]C(C)(C)CC(C)CO + [H] | 425